**Reaction thermochemistry, calculated (isolated molecules, 298.15 K, ±0.03 eV)**

reaction,heat of reaction (eV),Gibbs energy of reaction (eV)
C#CCc1ccc(CC=C)s1 + ClCl -> C#CC(Cl)c1ccc(CC=C)s1 + Cl,-1.111,-1.077
C#CCc1ccc(CC=C)s1 + Br -> C#CCc1ccc(CC(C)Br)s1,-0.879,-0.396